# Geometry (computed, gas phase, Å, at the energy minimum)

## COC(=O)[C@@]12CC[C@@H](C#N)N[C@H]1CC2, C10H14N2O2

28
COC(=O)[C@@]12CC[C@@H](C#N)N[C@H]1CC2 C10H14N2O2
N -2.275 -3.896 -0.453
C 0.522 0.610 -0.985
C 1.473 1.303 1.195
H -1.792 -0.566 -0.846
H 1.954 2.113 0.652
H 2.734 -0.267 0.303
C 0.262 0.601 0.507
H -2.913 -0.611 0.499
O 1.094 -0.244 -1.621
H 1.210 1.639 2.197
C -1.225 0.740 0.784
H 0.552 -2.000 -0.324
H -0.190 2.775 -3.250
C -1.173 -1.857 0.775
H -1.686 1.603 0.307
C 0.263 1.836 -2.956
N 0.294 -1.935 0.656
O 0.042 1.730 -1.544
C -1.778 -3.014 0.106
H 1.328 1.837 -3.172
H -1.402 -1.945 1.841
H 2.801 -0.330 2.084
C 2.183 -0.089 1.223
C -1.853 -0.561 0.245
C 0.766 -0.677 1.181
H -1.381 0.821 1.862
H -0.205 1.003 -3.474
H 0.394 -0.619 2.210

Rotational constants (GHz): 1.020, 0.567, 0.470

## COC(=O)[C@@]12CC[C@H](C#N)N[C@@H]1CC2, C10H14N2O2

28
COC(=O)[C@@]12CC[C@H](C#N)N[C@@H]1CC2 C10H14N2O2
C -1.017 0.366 -1.372
C -3.169 1.080 -1.924
H 0.378 1.127 2.599
H 2.312 1.951 1.518
C 2.680 -0.060 1.858
H 1.803 -1.253 -0.360
H -1.727 -1.947 -0.106
C -0.358 -0.055 1.100
O -0.600 0.947 -2.344
H 1.375 -0.478 -1.879
H -3.111 0.662 -2.926
C -0.220 -1.563 1.444
H 3.027 0.890 -0.611
H 1.493 1.756 -0.752
C 1.978 0.882 -0.317
H -2.876 2.125 -1.958
O -2.317 0.352 -1.033
H -0.856 -1.941 2.241
C 1.875 1.004 1.203
C -0.648 -1.849 -0.014
H -0.154 -2.663 -0.538
N 0.479 1.014 1.600
H 0.807 -1.863 1.633
H -1.393 0.239 1.267
C 1.295 -0.391 -0.797
H -4.170 0.974 -1.521
C -0.177 -0.419 -0.395
N 3.292 -0.889 2.386

Rotational constants (GHz): 1.442, 0.486, 0.444

## O=C(O)[C@@H]1CCCCS1, C6H10O2S

19
O=C(O)[C@@H]1CCCCS1 C6H10O2S
C 0.773 -1.378 1.865
H 1.438 -0.800 -0.056
H 0.007 -0.547 -2.325
H 1.338 -3.015 2.555
H 1.011 1.510 -1.116
O 0.586 -0.909 2.956
C 0.090 1.580 -0.528
H -1.741 -0.768 -2.324
H -1.158 1.648 -2.280
C 0.271 0.821 0.781
H -0.061 2.637 -0.310
C -0.900 -0.403 -1.735
C -1.074 1.060 -1.364
O 1.232 -2.630 1.675
S -0.833 -1.493 -0.294
H 1.103 1.245 1.346
H -0.619 0.918 1.405
H -2.008 1.179 -0.811
C 0.545 -0.657 0.558

Rotational constants (GHz): 2.517, 1.027, 0.802

## C[Si](C)(C)OC(=O)CC(=O)O, C6H12O4Si

23
C[Si](C)(C)OC(=O)CC(=O)O C6H12O4Si
C 2.106 1.356 -0.947
O 0.102 -4.070 1.579
C -0.763 1.929 -1.854
H 2.726 0.920 -0.163
H -0.571 1.441 -2.811
H 2.325 0.837 -1.880
Si 0.308 1.222 -0.516
C -1.070 -1.000 -0.042
H 0.222 3.000 1.175
C -0.057 1.945 1.149
O 0.184 -1.933 2.255
H 0.578 -4.172 2.413
H 0.506 1.425 1.924
C -0.160 -2.755 1.450
H -0.448 -2.966 -0.643
O -2.090 -0.378 0.115
H -1.817 1.807 -1.610
H -1.939 -2.918 0.308
H 2.398 2.400 -1.067
O 0.083 -0.463 -0.439
C -0.948 -2.483 0.195
H -1.117 1.863 1.385
H -0.559 2.994 -1.977

Rotational constants (GHz): 1.700, 0.535, 0.498